## Conformers, computed (gas phase, atoms numbered as in the SMILES, hydrogens last, from a machine-learned potential, ±0.1 kcal/mol)

### O=C(Cc1[nH]cnc1CO)[C@H]1CNCN[C@H]2CCCO[C@H]21

conformer: shape | relative energy (kcal/mol)
1: O1-C2-C3-C4 -73°; C2-C3-C4-N5 46°; N7-C8-C9-O10 -56°; C8-C9-O10-H28 50°; O1-C2-C11-C12 -14°; N15 on C16 axial; C11 on C21 equatorial | 0.00
2: O1-C2-C3-C4 26°; C2-C3-C4-N5 -37°; N7-C8-C9-O10 -74°; C8-C9-O10-H28 50°; O1-C2-C11-C12 -2°; N15 on C16 axial; C11 on C21 equatorial; hydrogen bond N5-H···O1 2.14 Å | 2.34
3: O1-C2-C3-C4 50°; C2-C3-C4-N5 -52°; N7-C8-C9-O10 -72°; C8-C9-O10-H28 49°; O1-C2-C11-C12 136°; N15 on C16 axial; C11 on C21 equatorial; hydrogen bond N5-H···O1 2.30 Å | 2.48
4: O1-C2-C3-C4 -76°; C2-C3-C4-N5 -102°; N7-C8-C9-O10 -173°; C8-C9-O10-H28 -66°; O1-C2-C11-C12 143°; N15 on C16 axial; C11 on C21 equatorial; hydrogen bond O10-H···O1 1.93 Å | 4.78
5: O1-C2-C3-C4 -72°; C2-C3-C4-N5 47°; N7-C8-C9-O10 -59°; C8-C9-O10-H28 50°; O1-C2-C11-C12 -8° | 4.84

### O=C(Cc1[nH]cnc1CO)[C@H]1CNCN[C@H]2CCCO[C@@H]21

1: O1-C2-C3-C4 -58°; C2-C3-C4-N5 51°; N7-C8-C9-O10 -66°; C8-C9-O10-H28 51°; O1-C2-C11-C12 -7°; N15 on C16 equatorial; C11 on C21 equatorial | 0.00
2: O1-C2-C3-C4 99°; C2-C3-C4-N5 79°; N7-C8-C9-O10 52°; C8-C9-O10-H28 -43°; O1-C2-C11-C12 6°; N15 on C16 equatorial; C11 on C21 equatorial; hydrogen bond N5-H···O20 1.98 Å | 5.65
3: O1-C2-C3-C4 -26°; C2-C3-C4-N5 38°; N7-C8-C9-O10 62°; C8-C9-O10-H28 -47°; O1-C2-C11-C12 -134°; N15 on C16 equatorial; C11 on C21 equatorial; hydrogen bond N5-H···O1 2.14 Å | 6.11
4: O1-C2-C3-C4 -67°; C2-C3-C4-N5 72°; N7-C8-C9-O10 -138°; C8-C9-O10-H28 48°; O1-C2-C11-C12 -71°; hydrogen bond O10-H···O20 1.97 Å | 6.97
5: O1-C2-C3-C4 1°; C2-C3-C4-N5 3°; N7-C8-C9-O10 3°; C8-C9-O10-H28 -3°; O1-C2-C11-C12 59°; N15 on C16 equatorial; C11 on C21 equatorial; hydrogen bond N5-H···O1 2.04 Å; hydrogen bond O10-H···N7 2.04 Å | 7.74

### O=C(Cc1[nH]cnc1CO)[C@H]1CNCN[C@@H]2CCCO[C@H]21

1: O1-C2-C3-C4 -55°; C2-C3-C4-N5 55°; N7-C8-C9-O10 -148°; C8-C9-O10-H28 36°; O1-C2-C11-C12 84°; N15 on C16 equatorial; C11 on C21 equatorial; hydrogen bond N5-H···O1 2.30 Å; hydrogen bond O10-H···N13 2.00 Å | 0.00
2: O1-C2-C3-C4 45°; C2-C3-C4-N5 -61°; N7-C8-C9-O10 147°; C8-C9-O10-H28 -44°; O1-C2-C11-C12 -122°; N15 on C16 equatorial; C11 on C21 equatorial; hydrogen bond O10-H···N13 2.04 Å | 0.49
3: O1-C2-C3-C4 -111°; C2-C3-C4-N5 31°; N7-C8-C9-O10 69°; C8-C9-O10-H28 -48°; O1-C2-C11-C12 45°; N15 on C16 equatorial; C11 on C21 equatorial; hydrogen bond N5-H···N13 2.13 Å | 2.58
4: O1-C2-C3-C4 16°; C2-C3-C4-N5 -92°; N7-C8-C9-O10 142°; C8-C9-O10-H28 -49°; O1-C2-C11-C12 -92°; N15 on C16 equatorial; C11 on C21 equatorial | 3.44
5: O1-C2-C3-C4 26°; C2-C3-C4-N5 -38°; N7-C8-C9-O10 -69°; C8-C9-O10-H28 49°; O1-C2-C11-C12 -110°; N15 on C16 equatorial; C11 on C21 equatorial; hydrogen bond N5-H···O1 2.15 Å | 3.45

### O=C(Cc1[nH]cnc1CO)[C@H]1CNCN[C@@H]2CCCO[C@@H]21

1: O1-C2-C3-C4 -68°; C2-C3-C4-N5 -96°; N7-C8-C9-O10 176°; C8-C9-O10-H28 -59°; O1-C2-C11-C12 -29°; N15 on C16 axial; C11 on C21 equatorial; hydrogen bond O10-H···O1 1.96 Å | 0.00
2: O1-C2-C3-C4 -72°; C2-C3-C4-N5 49°; N7-C8-C9-O10 -90°; C8-C9-O10-H28 57°; O1-C2-C11-C12 110°; N15 on C16 equatorial; C11 on C21 axial | 1.82
3: O1-C2-C3-C4 -18°; C2-C3-C4-N5 27°; N7-C8-C9-O10 -44°; C8-C9-O10-H28 37°; O1-C2-C11-C12 -44°; hydrogen bond N5-H···O1 2.10 Å; hydrogen bond O10-H···N7 2.30 Å | 2.28
4: O1-C2-C3-C4 -3°; C2-C3-C4-N5 10°; N7-C8-C9-O10 -101°; C8-C9-O10-H28 55°; O1-C2-C11-C12 125°; N15 on C16 equatorial; C11 on C21 axial; hydrogen bond N5-H···O1 2.06 Å | 3.52
5: O1-C2-C3-C4 -83°; C2-C3-C4-N5 49°; N7-C8-C9-O10 55°; C8-C9-O10-H28 -43°; O1-C2-C11-C12 -71°; N15 on C16 equatorial; C11 on C21 axial | 4.06